Isomers (computed, gas phase, 298.15 K)

C9H16OS (±0.9 kJ/mol)

| isomer | relative enthalpy (kJ/mol) |
| --- | --- |
| C[S@@](=O)[C@@H]1CC[C@H]1C1CCC1 | 0 |
| C[S@@](=O)[C@H]1CC[C@@H]1C1CCC1 | 4 |
| C[S@@](=O)[C@@H]1CC[C@@H]1C1CCC1 | 6 |
| C[S@@](=O)[C@H]1CC[C@H]1C1CCC1 | 9 |

C8H7NO2 (±2 kJ/mol)

| isomer | relative enthalpy (kJ/mol) |
| --- | --- |
| C#C[C@@H]1C(=O)NC(=O)[C@H]1C=C | 0 |
| O=Cc1cccc(/C=N/O)c1 | 18 |
| NC(=O)C#CCc1ccco1 | 39 |
| C#CCC(=O)/C=C(\O)CC#N | 61 |
| COc1ccc(C#[N+][O-])cc1 | 135 |

C13H22O (±1 kJ/mol)

| isomer | relative enthalpy (kJ/mol) |
| --- | --- |
| C1CC[C@@H]2C[C@@H]3CCC[C@@H]3O[C@@H]2CC1 | 0 |
| C1CC[C@@H]2C[C@H]3CCC[C@@H]3O[C@@H]2CC1 | 4 |
| C1CC[C@@H]2C[C@@H]3CCC[C@@H]3O[C@H]2CC1 | 5 |
| C1CC[C@@H]2C[C@@H]3CCC[C@H]3O[C@@H]2CC1 | 10 |